## Enthalpies of isomers, calculated (gas phase, 298.15 K)

### C9H18N2O (±0.9 kJ/mol)

| isomer | ΔH relative to the lowest isomer listed (kJ/mol) |
| --- | --- |
| C[C@@H]1CC[C@H](N)[C@@H](C(N)=O)CC1 | 0.0 |
| C[C@H]1CC[C@@H](N)[C@@H](C(N)=O)CC1 | 1.7 |
| C[C@H]1CC[C@H](N)[C@H](C(N)=O)CC1 | 3.6 |
| C[C@H]1CC[C@H](N)[C@@H](C(N)=O)CC1 | 7.2 |

### C6H11NO2S (±0.8 kJ/mol)

| isomer | ΔH relative to the lowest isomer listed (kJ/mol) |
| --- | --- |
| O=[N+]([O-])[C@H]1CCC[C@@H](S)C1 | 0.0 |
| O=[N+]([O-])[C@H]1CCC[C@H](S)C1 | 3.0 |

### C14H16N2O2 (±3 kJ/mol)

| isomer | ΔH relative to the lowest isomer listed (kJ/mol) |
| --- | --- |
| Nc1ccc(CC(O)(O)c2ccc(N)cc2)cc1 | 0.0 |
| Nc1ccc([C@](N)(O)COc2ccccc2)cc1 | 59.7 |
| CO[C@](O)(Cc1ccncc1)c1ccc(N)cc1 | 74.5 |
| CN(Cc1ccco1)C(=O)Cc1ccc(N)cc1 | 92.7 |
| COC(Cc1ccncc1)(OC)c1ccncc1 | 157.0 |
| C=C[C@H](N/C=C/c1ccc([N+](=O)[O-])cc1)C1CC1 | 501.2 |

### C10H16N2 (±2 kJ/mol)

| isomer | ΔH relative to the lowest isomer listed (kJ/mol) |
| --- | --- |
| CC(C)c1cnc(C(C)C)nc1 | 0.0 |
| CC(C)c1cc(N(C)C)ccn1 | 40.8 |
| CC(C)(C)c1cc(C2CC2)[nH]n1 | 120.8 |

### C8H13NSi (±1.9 kJ/mol)

| isomer | ΔH relative to the lowest isomer listed (kJ/mol) |
| --- | --- |
| C=C(/C=C/C#N)[Si](C)(C)C | 0.0 |
| C[Si](C)(C)[C@H]1C=C(C#N)C1 | 40.2 |
| C[Si](C)(C)C1=C[C@H](C#N)C1 | 42.9 |
| C[Si](C)(C)C1=C[C@H]1CC#N | 111.6 |
| C=C[C@H](C#N)C[C@H]([SiH3])C=C | 150.1 |
| C[Si](C)(C)[C@H]1C=C1CC#N | 153.8 |

### C13H10F4O (±1.2 kJ/mol)

| isomer | ΔH relative to the lowest isomer listed (kJ/mol) |
| --- | --- |
| C=C/C=C(\CF)C(=O)c1ccc(C(F)(F)F)cc1 | 0.0 |
| C=C/C=C(/CF)C(=O)c1ccc(C(F)(F)F)cc1 | 1.4 |